## Calculated conformers (isolated molecules, atoms numbered as in the SMILES, hydrogens last, ±0.004 eV)

### C#C/C=C\C=C\CF

conformer: shape, energy above the lowest (eV)
1: C3-C4-C5-C6 -178°; C5-C6-C7-F8 124°, 0.000
2: C3-C4-C5-C6 -13°; C5-C6-C7-F8 0°, 0.139

15
C#C/C=C\C=C\CF conformer 1, 0.000 eV
C 0.2184 2.8445 -1.9468
C -0.5583 1.9482 -1.7155
C -1.4925 0.9042 -1.4641
C -1.2710 -0.1104 -0.6049
C -0.0631 -0.2708 0.1764
C 0.1434 -1.3075 0.9998
C 1.4017 -1.4915 1.7691
F 1.1159 -1.6051 3.1267
H 0.9017 3.6309 -2.1512
H -2.4258 0.9478 -2.0083
H -2.0428 -0.8603 -0.4858
H 0.7008 0.4915 0.0702
H -0.6168 -2.0715 1.1186
H 2.0711 -0.6427 1.6369
H 1.9173 -2.4073 1.4789

15
C#C/C=C\C=C\CF conformer 2, 0.139 eV
C -0.1493 2.9342 0.1535
C -0.9000 2.0360 -0.1492
C -1.8380 1.0341 -0.5174
C -1.6416 -0.3002 -0.4926
C -0.4572 -1.0564 -0.1062
C 0.7762 -0.5744 0.0917
C 1.9369 -1.4234 0.4773
F 1.5825 -2.7543 0.5969
H 0.5199 3.7134 0.4208
H -2.8045 1.3998 -0.8377
H -2.4904 -0.9033 -0.7879
H -0.6029 -2.1218 0.0122
H 0.9943 0.4782 -0.0284
H 2.3454 -1.1039 1.4378
H 2.7288 -1.3579 -0.2709

### CS(=O)(=O)CNC(=O)CC=[N+]=[N-]

1: C1-S2-C5-N6 -67°; S2-C5-N6-C7 96°; C5-N6-C7-O8 8°; N6-C7-C9-C10 98°; C7-C9-C10-N11 -105°, 0.000
2: C1-S2-C5-N6 68°; S2-C5-N6-C7 -98°; C5-N6-C7-O8 -6°; N6-C7-C9-C10 -123°; C7-C9-C10-N11 118°, 0.007
3: C1-S2-C5-N6 -72°; S2-C5-N6-C7 94°; C5-N6-C7-O8 7°; N6-C7-C9-C10 -171°; C7-C9-C10-N11 -85°, 0.014
4: C1-S2-C5-N6 -70°; S2-C5-N6-C7 97°; C5-N6-C7-O8 4°; N6-C7-C9-C10 167°; C7-C9-C10-N11 -105°, 0.015
5: C1-S2-C5-N6 -73°; S2-C5-N6-C7 95°; C5-N6-C7-O8 6°; N6-C7-C9-C10 -171°; C7-C9-C10-N11 101°, 0.022

### CC(=O)N[C@@H]1C[C@@H](NO)[C@@H](O)[C@@](Cc2nnn(C)n2)(N(C)C)C1

1: C1-C2-N4-C5 -14°; C2-N4-C5-C6 -83°; C6-C7-N8-O9 -56°; C7-N8-O9-H33 -123°; C7-C10-O11-H35 29°; N4 on C5 equatorial; N8 on C7 axial; O11 on C10 equatorial; C13 on C12 equatorial; N20 on C12 axial; hydrogen bond N8-H···N20 2.19 Å, 0.000
2: C1-C2-N4-C5 178°; C2-N4-C5-C6 -164°; C6-C7-N8-O9 -72°; C7-N8-O9-H33 128°; C7-C10-O11-H35 130°; hydrogen bond O11-H···N20 1.87 Å, 0.018
3: C1-C2-N4-C5 -178°; C2-N4-C5-C6 -74°; C6-C7-N8-O9 -159°; C7-N8-O9-H33 -128°; C7-C10-O11-H35 -39°, 0.102
4: C1-C2-N4-C5 -179°; C2-N4-C5-C6 59°; C6-C7-N8-O9 -82°; C7-N8-O9-H33 128°; C7-C10-O11-H35 156°; hydrogen bond O11-H···N20 2.04 Å, 0.179
5: C1-C2-N4-C5 177°; C2-N4-C5-C6 61°; C6-C7-N8-O9 61°; C7-N8-O9-H33 134°; C7-C10-O11-H35 -44°; hydrogen bond O11-H···O9 1.98 Å, 0.220

### CC(=O)N[C@@H]1C[C@@H](NO)[C@@H](O)[C@](Cc2nnn(C)n2)(N(C)C)C1

1: C1-C2-N4-C5 177°; C2-N4-C5-C6 -80°; C6-C7-N8-O9 -161°; C7-N8-O9-H33 -128°; C7-C10-O11-H35 -42°; N4 on C5 axial; N8 on C7 equatorial; O11 on C10 axial; C13 on C12 equatorial; N20 on C12 axial; hydrogen bond N4-H···N20 2.07 Å, 0.000
2: C1-C2-N4-C5 180°; C2-N4-C5-C6 -161°; C6-C7-N8-O9 -50°; C7-N8-O9-H33 -126°; C7-C10-O11-H35 -158°; hydrogen bond O11-H···N15 1.94 Å, 0.211
3: C1-C2-N4-C5 177°; C2-N4-C5-C6 -81°; C6-C7-N8-O9 -164°; C7-N8-O9-H33 57°; C7-C10-O11-H35 -49°; N4 on C5 axial; N8 on C7 equatorial; O11 on C10 axial; C13 on C12 equatorial; N20 on C12 axial; hydrogen bond N4-H···N20 2.09 Å, 0.257
4: C1-C2-N4-C5 -173°; C2-N4-C5-C6 -74°; C6-C7-N8-O9 -163°; C7-N8-O9-H33 -141°; C7-C10-O11-H35 13°; N4 on C5 equatorial; N8 on C7 axial; O11 on C10 equatorial; C13 on C12 axial; N20 on C12 equatorial; hydrogen bond O11-H···O9 1.92 Å, 0.314
5: C1-C2-N4-C5 12°; C2-N4-C5-C6 -139°; C6-C7-N8-O9 -174°; C7-N8-O9-H33 -125°; C7-C10-O11-H35 24°; N4 on C5 equatorial; N8 on C7 axial; O11 on C10 equatorial; C13 on C12 axial; N20 on C12 equatorial; hydrogen bond O9-H···N19 1.94 Å; hydrogen bond O11-H···O9 1.92 Å, 0.444

### CC(=O)N[C@@H]1C[C@H](NO)[C@@H](O)[C@@](Cc2nnn(C)n2)(N(C)C)C1

1: C1-C2-N4-C5 -180°; C2-N4-C5-C6 -164°; C6-C7-N8-O9 -69°; C7-N8-O9-H33 128°; C7-C10-O11-H35 -178°; N4 on C5 equatorial; N8 on C7 equatorial; O11 on C10 equatorial; C13 on C12 equatorial; N20 on C12 axial; hydrogen bond O11-H···N19 1.94 Å, 0.000
2: C1-C2-N4-C5 -179°; C2-N4-C5-C6 -82°; C6-C7-N8-O9 178°; C7-N8-O9-H33 -114°; C7-C10-O11-H35 -24°; N4 on C5 equatorial; N8 on C7 equatorial; O11 on C10 equatorial; C13 on C12 equatorial; N20 on C12 axial; hydrogen bond O11-H···O9 1.83 Å, 0.083
3: C1-C2-N4-C5 -179°; C2-N4-C5-C6 65°; C6-C7-N8-O9 65°; C7-N8-O9-H33 124°; C7-C10-O11-H35 -41°; N4 on C5 equatorial; N8 on C7 equatorial; O11 on C10 equatorial; C13 on C12 equatorial; N20 on C12 axial, 0.085
4: C1-C2-N4-C5 178°; C2-N4-C5-C6 64°; C6-C7-N8-O9 163°; C7-N8-O9-H33 143°; C7-C10-O11-H35 -18°; N4 on C5 equatorial; N8 on C7 equatorial; O11 on C10 equatorial; C13 on C12 equatorial; N20 on C12 axial; hydrogen bond O11-H···O9 1.90 Å, 0.177
5: C1-C2-N4-C5 -175°; C2-N4-C5-C6 -161°; C6-C7-N8-O9 -65°; C7-N8-O9-H33 129°; C7-C10-O11-H35 111°; hydrogen bond O11-H···N20 1.95 Å, 0.183

### O=C(O)c1ncccc1CO

1: O1-C2-O3-H12 -178°; O1-C2-C4-N5 176°; C8-C9-C10-O11 -113°; C9-C10-O11-H18 -77°; hydrogen bond O3-H···N5 1.91 Å; hydrogen bond O11-H···O1 1.95 Å, 0.000
2: O1-C2-O3-H12 180°; O1-C2-C4-N5 -180°; C8-C9-C10-O11 1°; C9-C10-O11-H18 -179°; hydrogen bond O3-H···N5 1.93 Å, 0.064
3: O1-C2-O3-H12 1°; O1-C2-C4-N5 -154°; C8-C9-C10-O11 103°; C9-C10-O11-H18 73°; hydrogen bond O11-H···O1 1.99 Å, 0.204
4: O1-C2-O3-H12 0°; O1-C2-C4-N5 -179°; C8-C9-C10-O11 0°; C9-C10-O11-H18 -179°, 0.281

18
O=C(O)c1ncccc1CO conformer 1, 0.000 eV
O 0.2257 -1.5602 2.1909
C -0.3157 -0.5028 1.9784
O -0.9843 0.1496 2.9205
C -0.3027 0.2029 0.6472
N -1.0434 1.3174 0.6385
C -1.1134 2.0332 -0.4803
C -0.4396 1.6651 -1.6369
C 0.3331 0.5144 -1.6145
C 0.4237 -0.2554 -0.4567
C 1.2786 -1.5020 -0.4482
O 0.5300 -2.6865 -0.3079
H -1.3407 0.9479 2.4851
H -1.7238 2.9246 -0.4445
H -0.5206 2.2678 -2.5290
H 0.8720 0.2015 -2.4986
H 2.0336 -1.4201 0.3365
H 1.7904 -1.5667 -1.4071
H 0.2971 -2.7307 0.6268

18
O=C(O)c1ncccc1CO conformer 2, 0.064 eV
O -0.5901 -1.4076 2.3306
C -1.1636 -0.4817 1.8184
O -2.2696 0.0537 2.3324
C -0.7071 0.1765 0.5463
N -1.4883 1.1883 0.1515
C -1.1773 1.8357 -0.9679
C -0.0727 1.4937 -1.7357
C 0.7351 0.4453 -1.3217
C 0.4287 -0.2456 -0.1507
C 1.2936 -1.3857 0.3115
O 2.3565 -1.5376 -0.6178
H -2.5176 0.7766 1.7260
H -1.8322 2.6468 -1.2537
H 0.1479 2.0392 -2.6412
H 1.6017 0.1505 -1.8917
H 0.6938 -2.2942 0.3792
H 1.6701 -1.1765 1.3134
H 2.8911 -2.2774 -0.3289

18
O=C(O)c1ncccc1CO conformer 3, 0.204 eV
O 0.0712 2.1480 -1.4268
C -0.8094 1.6255 -0.7787
O -1.9943 2.2059 -0.5874
C -0.6895 0.2883 -0.1202
N -1.8436 -0.3567 0.0745
C -1.7925 -1.5667 0.6238
C -0.6042 -2.1730 1.0147
C 0.5813 -1.4845 0.8191
C 0.5677 -0.2208 0.2335
C 1.8696 0.5147 0.0192
O 2.3006 0.4818 -1.3240
H -1.9619 3.0406 -1.0724
H -2.7416 -2.0675 0.7603
H -0.6147 -3.1560 1.4622
H 1.5264 -1.9197 1.1153
H 2.6421 0.0182 0.6041
H 1.7843 1.5428 0.3776
H 1.7084 1.0790 -1.7948

18
O=C(O)c1ncccc1CO conformer 4, 0.281 eV
O -0.0610 2.6370 -0.3640
C 0.2756 1.7700 -1.1373
O 0.6871 2.0379 -2.3816
C 0.2752 0.3134 -0.8073
N 0.7006 -0.5009 -1.7785
C 0.7210 -1.8064 -1.5349
C 0.3220 -2.3535 -0.3216
C -0.1181 -1.5044 0.6795
C -0.1521 -0.1292 0.4541
C -0.6350 0.7938 1.5409
O -0.9971 0.0071 2.6672
H 0.6413 2.9988 -2.4629
H 1.0693 -2.4369 -2.3423
H 0.3543 -3.4223 -0.1684
H -0.4385 -1.8862 1.6354
H -1.4851 1.3729 1.1787
H 0.1511 1.5048 1.7963
H -1.3106 0.6042 3.3466